Geometry, computed (isolated molecules, Å, at the energy minimum):

C=C[C@H](S/C=C/CC(C)=O)[S@](C)=O, C9H14O2S2:

Rotational constants (GHz): 0.917, 0.363, 0.338

27
C=C[C@H](S/C=C/CC(C)=O)[S@](C)=O
C 1.82 -2.61 0.55
C 2.21 -1.62 1.34
C 2.27 -0.16 0.98
S 0.98 0.79 1.84
C -0.48 0.04 1.22
C -1.62 0.71 1.11
C -2.88 0.08 0.60
C -3.18 0.67 -0.78
C -2.43 0.07 -1.93
O -3.96 1.59 -0.90
S 2.34 0.07 -0.84
C 2.53 1.85 -0.84
O 0.99 -0.21 -1.40
H 1.50 -2.44 -0.47
H 1.81 -3.63 0.92
H 2.49 -1.83 2.37
H 3.20 0.27 1.34
H -0.40 -1.01 0.98
H -1.66 1.77 1.34
H -2.76 -1.00 0.53
H -3.73 0.31 1.25
H -2.63 0.64 -2.84
H -2.75 -0.96 -2.07
H -1.36 0.06 -1.72
H 2.55 2.14 -1.89
H 3.48 2.11 -0.37
H 1.69 2.30 -0.32

C[S@](=O)[C@H](CO)OP(=O)(O)O, C3H9O6PS:

Rotational constants (GHz): 1.165, 0.758, 0.579

20
C[S@](=O)[C@H](CO)OP(=O)(O)O
C -1.30 0.30 2.28
S -1.81 -0.02 0.60
O -1.54 -1.47 0.34
C -0.46 0.89 -0.24
C -0.71 0.81 -1.74
O 0.26 1.51 -2.46
O 0.79 0.42 0.21
P 1.63 -0.80 -0.43
O 1.77 -0.69 -1.87
O 2.99 -0.68 0.33
O 0.99 -2.09 0.16
H -1.96 -0.28 2.92
H -1.41 1.36 2.49
H -0.27 -0.02 2.40
H -0.53 1.93 0.09
H -0.77 -0.24 -2.05
H -1.68 1.27 -1.93
H 1.02 0.91 -2.53
H 2.99 -1.11 1.19
H -0.00 -2.01 0.24

C[S@](=O)[C@@H](CO)OP(=O)(O)O, C3H9O6PS:

Rotational constants (GHz): 1.203, 0.682, 0.547

20
C[S@](=O)[C@@H](CO)OP(=O)(O)O
C -1.34 -1.99 0.24
S -0.16 -1.60 -1.04
O 1.15 -2.15 -0.55
C -0.01 0.21 -0.78
C -1.20 1.01 -1.29
O -2.35 0.83 -0.50
O 0.17 0.49 0.59
P 1.63 0.74 1.24
O 1.52 0.73 2.68
O 2.10 2.12 0.63
O 2.56 -0.24 0.49
H -1.39 -3.07 0.26
H -0.98 -1.60 1.18
H -2.30 -1.55 -0.03
H 0.88 0.47 -1.36
H -0.90 2.06 -1.33
H -1.45 0.69 -2.30
H -2.14 1.13 0.39
H 2.08 2.81 1.30
H 2.13 -1.08 0.19

NC(=O)[C@]1(Nc2cncc(Cl)n2)CC[C@H]2CS[C@H]2C1, C12H15ClN4OS:

Rotational constants (GHz): 0.528, 0.220, 0.191

34
NC(=O)[C@]1(Nc2cncc(Cl)n2)CC[C@H]2CS[C@H]2C1
N 2.02 1.56 1.66
C 0.82 0.94 1.79
O 0.12 1.03 2.77
C 0.48 -0.05 0.66
N 1.03 0.40 -0.62
C 0.49 1.51 -1.24
C 0.67 1.72 -2.62
N 0.21 2.80 -3.23
C -0.44 3.70 -2.48
C -0.61 3.47 -1.12
Cl -1.45 4.64 -0.16
N -0.16 2.40 -0.49
C -1.06 -0.26 0.60
C -1.52 -1.51 1.33
C -0.92 -2.77 0.73
C -1.29 -3.02 -0.75
S 0.44 -2.79 -1.31
C 0.61 -2.63 0.52
C 1.21 -1.35 1.06
H 2.45 1.61 0.75
H 2.24 2.27 2.33
H 1.17 -0.37 -1.25
H 1.19 0.98 -3.23
H -0.82 4.59 -2.95
H -1.55 0.62 1.02
H -1.34 -0.32 -0.45
H -1.26 -1.44 2.38
H -2.61 -1.58 1.27
H -1.16 -3.63 1.35
H -1.65 -4.03 -0.96
H -1.98 -2.30 -1.17
H 1.18 -3.48 0.90
H 1.20 -1.43 2.15
H 2.26 -1.26 0.77

NC(=O)[C@]1(Nc2cncc(Cl)n2)CC[C@H]2CS[C@@H]2C1, C12H15ClN4OS:

Rotational constants (GHz): 0.455, 0.197, 0.157

34
NC(=O)[C@]1(Nc2cncc(Cl)n2)CC[C@H]2CS[C@@H]2C1
N -2.88 0.67 1.23
C -1.89 -0.19 1.55
O -2.03 -1.09 2.36
C -0.54 0.08 0.87
N -0.72 0.81 -0.38
C -1.13 0.22 -1.56
C -2.02 -0.87 -1.63
N -2.41 -1.37 -2.79
C -1.94 -0.81 -3.90
C -1.08 0.28 -3.82
Cl -0.49 1.01 -5.27
N -0.66 0.79 -2.68
C 0.22 -1.25 0.69
C 1.70 -1.10 0.28
C 2.32 -0.21 1.34
C 3.73 0.38 1.37
S 3.07 1.84 2.29
C 1.64 1.14 1.37
C 0.21 1.05 1.84
H -3.77 0.57 1.68
H -2.73 1.37 0.52
H -0.02 1.51 -0.57
H -2.42 -1.33 -0.74
H -2.25 -1.21 -4.86
H -0.31 -1.86 -0.04
H 0.16 -1.78 1.64
H 2.16 -2.08 0.23
H 1.79 -0.64 -0.71
H 2.16 -0.67 2.32
H 4.09 0.70 0.39
H 4.50 -0.18 1.90
H 1.69 1.59 0.38
H -0.31 2.00 1.86
H 0.17 0.62 2.84

NC(=O)[C@]1(Nc2cncc(Cl)n2)CC[C@@H]2CS[C@@H]2C1, C12H15ClN4OS:

Rotational constants (GHz): 0.500, 0.218, 0.167

34
NC(=O)[C@]1(Nc2cncc(Cl)n2)CC[C@@H]2CS[C@@H]2C1
N 1.34 2.56 -1.32
C 1.59 1.24 -1.40
O 2.42 0.78 -2.17
C 0.76 0.30 -0.50
N 1.57 -0.91 -0.47
C 1.22 -2.11 0.07
C 2.03 -3.25 -0.17
N 1.75 -4.42 0.35
C 0.67 -4.52 1.13
C -0.11 -3.40 1.35
Cl -1.52 -3.53 2.36
N 0.13 -2.20 0.84
C -0.59 0.02 -1.20
C -1.58 1.16 -1.07
C -1.94 1.42 0.39
C -2.46 2.85 0.60
S -0.78 3.43 1.07
C -0.69 1.59 1.28
C 0.59 0.83 0.94
H 0.68 2.96 -0.67
H 1.88 3.16 -1.92
H 2.29 -0.91 -1.18
H 2.90 -3.16 -0.81
H 0.43 -5.48 1.57
H -1.01 -0.87 -0.74
H -0.39 -0.21 -2.24
H -1.18 2.07 -1.51
H -2.49 0.93 -1.62
H -2.61 0.63 0.75
H -2.87 3.34 -0.27
H -3.13 2.95 1.45
H -0.94 1.40 2.32
H 0.59 -0.05 1.58
H 1.46 1.42 1.22